Bond lengths and angles, computed (gas phase, atoms numbered as in the SMILES, hydrogens last)

C#CC/C(O)=C/[N+](=O)[O-]:

bond: length (Å)
- C1#C2: 1.204
- C2-C3: 1.457
- C3-C4: 1.500
- C4-O5: 1.324
- C4=C6: 1.351
- C6-N7: 1.421
- N7=O8: 1.218
- N7-O9: 1.248

angle: value (degrees)
- C1-C2-C3: 179.9
- C2-C3-C4: 115.0
- C3-C4-O5: 112.0
- C3-C4-C6: 122.7
- O5-C4-C6: 125.3
- C4-C6-N7: 121.7
- C6-N7-O8: 118.1
- C6-N7-O9: 118.9
- O8-N7-O9: 123.0

NC1=NNCC1:

bond: length (Å)
- N1-C2: 1.382
- C2=N3: 1.279
- N3-N4: 1.424
- N4-C5: 1.473
- C5-C6: 1.523
- C6-C2: 1.504

angle: value (degrees)
- N1-C2-N3: 123.1
- N1-C2-C6: 122.4
- N3-C2-C6: 114.0
- C2-N3-N4: 107.4
- N3-N4-C5: 106.5
- N4-C5-C6: 101.3
- C5-C6-C2: 98.9